Geometry (computed, isolated molecules, Å, at the energy minimum):

CC#CCC(=O)O/N=C/CC#N, C8H8N2O2

20
CC#CCC(=O)O/N=C/CC#N
C 2.698 0.946 -1.092
C -0.265 -0.080 0.249
C -3.238 -1.593 1.422
H -1.173 -1.489 -1.042
H -5.317 -1.312 1.608
N 1.635 1.066 -0.407
O 0.893 -0.126 -0.498
H 2.937 0.040 -1.643
C -0.982 -1.396 0.028
O -0.605 0.834 0.926
H 4.582 1.843 -0.644
C -2.216 -1.506 0.791
H -4.680 -2.706 2.482
H -0.288 -2.198 0.283
C 3.637 2.114 -1.117
C -4.475 -1.678 2.192
H -4.400 -1.076 3.096
H 3.199 2.939 -0.561
C 3.920 2.535 -2.491
N 4.139 2.843 -3.583

Rotational constants (GHz): 4.703, 0.254, 0.250

CC#CCC(=O)O/N=C\CC(C)=O, C9H11NO3

24
CC#CCC(=O)O/N=C\CC(C)=O
H -1.061 -3.263 -0.117
H 0.092 2.242 2.911
C 0.906 1.552 2.693
H -1.888 -2.379 -2.201
O -0.165 -1.526 1.823
C 0.774 0.965 -2.188
C -0.586 -2.314 -0.368
H 1.765 1.838 3.297
H -2.833 -0.801 0.325
C 1.245 1.584 1.273
H -1.608 0.425 0.025
H 0.488 -2.485 -0.413
O 0.337 -0.195 -1.606
C -1.919 -0.355 0.719
C -1.097 -1.843 -1.693
H 2.034 2.577 -1.700
H 0.597 0.547 2.976
H -2.102 0.079 1.697
O 0.381 1.410 -3.220
C 1.859 1.574 -1.320
H 2.768 0.992 -1.486
C -0.828 -1.382 0.822
N -0.687 -0.828 -2.350
C 1.529 1.588 0.102

Rotational constants (GHz): 0.847, 0.771, 0.454

CC#CCC(=O)O/N=C\[SiH3], C6H9NO2Si

19
CC#CCC(=O)O/N=C\[SiH3]
H -2.105 1.767 -2.764
O 0.791 -3.295 -0.024
C 2.598 -0.125 1.336
Si 1.611 1.478 1.207
C -1.734 0.447 -1.164
O 0.792 -1.113 0.616
H 3.627 -0.167 1.678
H 2.511 2.567 1.628
C -1.508 -0.656 -0.734
C 0.234 -2.250 0.108
N 2.146 -1.281 1.030
C -1.994 1.787 -1.681
H -1.519 -2.760 -0.937
H -1.170 2.455 -1.436
H -1.787 -2.171 0.695
H -2.905 2.197 -1.252
C -1.224 -1.993 -0.224
H 1.189 1.692 -0.186
H 0.446 1.421 2.103

Rotational constants (GHz): 1.124, 0.918, 0.524

CC#CCC(=O)O/N=C\c1ccc(C#N)cc1, C13H10N2O2

27
CC#CCC(=O)O/N=C\c1ccc(C#N)cc1
H -3.215 -0.111 -2.370
C 3.203 1.711 -0.351
C -3.672 -1.490 1.976
C -2.911 -0.948 0.888
H -1.124 -0.736 2.054
O 2.896 1.987 -2.721
H 1.363 -1.832 1.965
H 3.075 -2.061 2.313
N 0.414 1.161 -2.624
H 0.204 0.188 0.208
H -4.539 -1.048 -0.511
H -1.339 0.656 -3.319
C 2.454 1.649 -1.669
H 2.979 2.686 0.089
N -4.283 -1.927 2.858
C 2.871 0.648 0.593
H 2.121 -0.945 3.291
C -2.756 -0.246 -1.400
C -3.506 -0.773 -0.362
C -0.746 0.660 -2.411
C 2.604 -0.241 1.362
C -1.574 -0.597 1.082
C 2.274 -1.325 2.282
O 1.185 1.186 -1.448
C -1.414 0.116 -1.220
H 4.263 1.704 -0.595
C -0.827 -0.070 0.039

Rotational constants (GHz): 0.726, 0.273, 0.203